Computed bond lengths and angles (isolated molecules, atoms numbered as in the SMILES, hydrogens last):

**CC1=CCCC1**

bond: length (Å)
C1-C2: 1.491
C2=C3: 1.336
C3-C4: 1.505
C4-C5: 1.540
C5-C6: 1.538
C6-C2: 1.509

angle: value (degrees)
C1-C2-C3: 127.3
C1-C2-C6: 121.7
C3-C2-C6: 110.9
C2-C3-C4: 112.3
C3-C4-C5: 102.7
C4-C5-C6: 105.2
C5-C6-C2: 103.4

**CC1=CCC[C@@H]1C(C)C**

bond: length (Å)
C1-C2: 1.493
C2=C3: 1.335
C3-C4: 1.503
C4-C5: 1.542
C5-C6: 1.546
C6-C7: 1.540
C7-C8: 1.524
C7-C9: 1.524
C6-C2: 1.512

angle: value (degrees)
C1-C2-C3: 126.7
C1-C2-C6: 121.6
C3-C2-C6: 111.7
C2-C3-C4: 112.6
C3-C4-C5: 103.0
C4-C5-C6: 106.3
C5-C6-C7: 114.8
C5-C6-C2: 103.0
C7-C6-C2: 112.6
C6-C7-C8: 112.6
C6-C7-C9: 111.0
C8-C7-C9: 110.8

**CC1=CCC[C@@H]1C(N)=O**

bond: length (Å)
C1-C2: 1.492
C2=C3: 1.337
C3-C4: 1.504
C4-C5: 1.540
C5-C6: 1.548
C6-C7: 1.523
C7-N8: 1.360
C7=O9: 1.216
C6-C2: 1.511

angle: value (degrees)
C1-C2-C3: 127.7
C1-C2-C6: 121.2
C3-C2-C6: 111.1
C2-C3-C4: 112.7
C3-C4-C5: 102.9
C4-C5-C6: 105.7
C5-C6-C7: 110.9
C5-C6-C2: 103.1
C7-C6-C2: 113.6
C6-C7-N8: 115.3
C6-C7-O9: 122.2
N8-C7-O9: 122.4

**CC1=CCC[C@@H]1[C@@H]1CO1**

bond: length (Å)
C1-C2: 1.492
C2=C3: 1.336
C3-C4: 1.504
C4-C5: 1.541
C5-C6: 1.540
C6-C7: 1.505
C7-C8: 1.461
C8-O9: 1.431
C6-C2: 1.514
O9-C7: 1.430

angle: value (degrees)
C1-C2-C3: 127.4
C1-C2-C6: 121.7
C3-C2-C6: 110.9
C2-C3-C4: 112.6
C3-C4-C5: 102.8
C4-C5-C6: 105.5
C5-C6-C7: 112.3
C5-C6-C2: 103.1
C7-C6-C2: 110.3
C6-C7-C8: 121.9
C6-C7-O9: 116.4
C8-C7-O9: 59.3
C7-C8-O9: 59.3
C8-O9-C7: 61.4

**CC1=CCC[C@@H]1[C@H]1CO1**

bond: length (Å)
C1-C2: 1.492
C2=C3: 1.336
C3-C4: 1.504
C4-C5: 1.538
C5-C6: 1.539
C6-C7: 1.501
C7-C8: 1.461
C8-O9: 1.431
C6-C2: 1.514
O9-C7: 1.431

angle: value (degrees)
C1-C2-C3: 127.5
C1-C2-C6: 121.6
C3-C2-C6: 110.8
C2-C3-C4: 112.5
C3-C4-C5: 102.6
C4-C5-C6: 105.5
C5-C6-C7: 112.3
C5-C6-C2: 103.1
C7-C6-C2: 113.5
C6-C7-C8: 121.8
C6-C7-O9: 116.7
C8-C7-O9: 59.3
C7-C8-O9: 59.3
C8-O9-C7: 61.4

**C[C@@H]1CCC=C1[C@H]1CO1**

bond: length (Å)
C1-C2: 1.523
C2-C3: 1.540
C3-C4: 1.538
C4-C5: 1.505
C5=C6: 1.335
C6-C7: 1.475
C7-C8: 1.468
C8-O9: 1.428
C6-C2: 1.513
O9-C7: 1.426

angle: value (degrees)
C1-C2-C3: 113.4
C1-C2-C6: 114.2
C3-C2-C6: 102.1
C2-C3-C4: 105.9
C3-C4-C5: 102.7
C4-C5-C6: 111.5
C5-C6-C7: 126.2
C5-C6-C2: 112.1
C7-C6-C2: 121.7
C6-C7-C8: 121.8
C6-C7-O9: 117.0
C8-C7-O9: 59.1
C7-C8-O9: 59.0
C8-O9-C7: 61.9